Effects of one substituent (computed, isolated molecules, 298.15 K, ±1.8 kJ/mol)

Bond dissociation enthalpy

| substituent | molecule | product | bond dissociation enthalpy (kJ/mol) |
| --- | --- | --- | --- |
| cyano | N#CNC(CN)C(=O)O | N#C[N]C(CN)C(=O)O + [H] | 406.6 |
| cyanomethyl | N#CCNC(CN)C(=O)O | N#CC[N]C(CN)C(=O)O + [H] | 410.9 |
| isopropyl | CC(C)NC(CN)C(=O)O | CC(C)[N]C(CN)C(=O)O + [H] | 411.3 |
| tert-butyl | CC(C)(C)NC(CN)C(=O)O | CC(C)(C)[N]C(CN)C(=O)O + [H] | 412.5 |
| methoxymethyl | COCNC(CN)C(=O)O | COC[N]C(CN)C(=O)O + [H] | 416.0 |
| H | NCC(N)C(=O)O | [NH]C(CN)C(=O)O + [H] | 429.1 |

Proton affinity

| substituent | molecule | product | proton affinity (kJ/mol) |
| --- | --- | --- | --- |
| nitro | CC(=S)[N+](=O)[O-] | CC(=[SH+])[N+](=O)[O-] | 742.7 |
| methylsulfonyl | CC(=S)S(C)(=O)=O | CC(=[SH+])S(C)(=O)=O | 781.0 |
| bromo | CC(=S)Br | CC(=[SH+])Br | 794.9 |
| carboxy | CC(=S)C(=O)O | CC(=[SH+])C(=O)O | 797.8 |
| H | CC=S | CC=[SH+] | 808.1 |
| fluoromethyl | CC(=S)CF | CC(=[SH+])CF | 823.3 |
| carboxymethyl | CC(=S)CC(=O)O | CC(=[SH+])CC(=O)O | 829.4 |
| 4-nitrophenyl | CC(=S)c1ccc([N+](=O)[O-])cc1 | CC(=[SH+])c1ccc([N+](=O)[O-])cc1 | 833.9 |
| mercapto | CC(=S)S | CC(S)=[SH+] | 835.1 |
| methyl | CC(C)=S | CC(C)=[SH+] | 841.0 |
| methoxy | COC(C)=S | COC(C)=[SH+] | 846.4 |
| 4-(trifluoromethyl)phenyl | CC(=S)c1ccc(C(F)(F)F)cc1 | CC(=[SH+])c1ccc(C(F)(F)F)cc1 | 847.8 |
| vinyl | C=CC(C)=S | C=CC(C)=[SH+] | 850.6 |
| cyclobutyl | CC(=S)C1CCC1 | CC(=[SH+])C1CCC1 | 865.9 |
| trimethylsilyl | CC(=S)[Si](C)(C)C | CC(=[SH+])[Si](C)(C)C | 871.9 |
| acetamido | CC(=O)NC(C)=S | CC(=O)NC(C)=[SH+] | 879.4 |
| 4-methylphenyl | CC(=S)c1ccc(C)cc1 | CC(=[SH+])c1ccc(C)cc1 | 891.5 |
| 4-methoxyphenyl | COc1ccc(C(C)=S)cc1 | COc1ccc(C(C)=[SH+])cc1 | 910.5 |
| dimethylamino | CC(=S)N(C)C | CC(=[SH+])N(C)C | 923.0 |
| 4-aminophenyl | CC(=S)c1ccc(N)cc1 | CC(=[SH+])c1ccc(N)cc1 | 936.2 |